Bonds broken and formed (computed, isolated molecules, 298.15 K, bond dissociation enthalpies in kcal/mol, machine-learned potential, ±0.6 kcal/mol):

Cc1cnc(C2CC2)nc1 + C → CCc1cnc(C2CC2)nc1 + [H][H]: ΔH 12.7 kcal/mol
  broken: C-H in Cc1cnc(C2CC2)nc1 90.0, C-H in C 104.7
  formed: C-C in CCc1cnc(C2CC2)nc1 77.9, H-H in [H][H] 104.1

CN(C)c1cscc1[N+](=O)[O-] + Br → CN(C)c1cscc1Br + O=[NH+][O-]: ΔH 5.2 kcal/mol
  broken: C-N in CN(C)c1cscc1[N+](=O)[O-] 70.2, Br-H in Br 87.2
  formed: C-Br in CN(C)c1cscc1Br 81.8, N-H in O=[NH+][O-] 70.4

COC(=O)c1ccc2cc(OC(C)=O)oc2c1 + [H][H] → C + CC(=O)Oc1cc2ccc(C(=O)O)cc2o1: ΔH -22.6 kcal/mol
  broken: C-O in COC(=O)c1ccc2cc(OC(C)=O)oc2c1 87.3, H-H in [H][H] 104.1
  formed: C-H in C 104.7, O-H in CC(=O)Oc1cc2ccc(C(=O)O)cc2o1 109.3

CS(=O)Cc1ccc(C(F)(F)F)cc1 + Br → O=S(CBr)Cc1ccc(C(F)(F)F)cc1 + [H][H]: ΔH 15.6 kcal/mol
  broken: C-H in CS(=O)Cc1ccc(C(F)(F)F)cc1 101.7, Br-H in Br 87.2
  formed: C-Br in O=S(CBr)Cc1ccc(C(F)(F)F)cc1 69.2, H-H in [H][H] 104.1